Calculated proton affinities of OB(O)n1ccnc1 (isolated molecules, 298.15 K, machine-learned potential, ±1.9 kJ/mol)

ion formed	atom	proton affinity (kJ/mol)
OB(O)n1cc[nH+]c1	N	972.0
OB([OH2+])n1ccnc1	O	711.6